**Computed enthalpies of homolysis (isolated molecules, 298.15 K, ±1.8 kJ/mol)**

**CC(C)CN=[N+]=[N-]**

bond: radicals formed, enthalpy of homolysis (kJ/mol)
C-C: [CH3] + C[CH]CN=[N+]=[N-], 376
C-C: C[CH]C + [CH2]N=[N+]=[N-], 336
C-N: [CH2]C(C)C + [N]=[N+]=[N-], 305
C-H: [CH2]C(C)CN=[N+]=[N-] + [H], 427
C-H: C[C](C)CN=[N+]=[N-] + [H], 408
C-H: CC(C)[CH]N=[N+]=[N-] + [H], 383

**CN(C)CN=[N+]=[N-]**

C-N: [CH3] + C[N]CN=[N+]=[N-], 337
C-N: C[N]C + [CH2]N=[N+]=[N-], 310
C-N: [CH2]N(C)C + [N]=[N+]=[N-], 279
C-H: [CH2]N(C)CN=[N+]=[N-] + [H], 394
C-H: CN(C)[CH]N=[N+]=[N-] + [H], 373

**CN=[N+]=[N-]**

C-N: [CH3] + [N]=[N+]=[N-], 297
C-H: [CH2]N=[N+]=[N-] + [H], 384

**COCCN=[N+]=[N-]**

C-O: [CH3] + [N-]=[N+]=NCC[O], 355
C-O: C[O] + [CH2]CN=[N+]=[N-], 364
C-C: [CH2]OC + [CH2]N=[N+]=[N-], 330
C-N: [CH2]COC + [N]=[N+]=[N-], 307
C-H: [CH2]OCCN=[N+]=[N-] + [H], 405
C-H: CO[CH]CN=[N+]=[N-] + [H], 396
C-H: COC[CH]N=[N+]=[N-] + [H], 386

**CP(C)CN=[N+]=[N-]**

C-P: [CH3] + C[P]CN=[N+]=[N-], 318
C-P: C[P]C + [CH2]N=[N+]=[N-], 266
C-N: [CH2]P(C)C + [N]=[N+]=[N-], 276
C-H: [CH2]P(C)CN=[N+]=[N-] + [H], 413
C-H: CP(C)[CH]N=[N+]=[N-] + [H], 372

**CS(=O)(=O)CN=[N+]=[N-]**

C-S: [CH3] + [N-]=[N+]=NC[S](=O)=O, 302
C-S: C[S](=O)=O + [CH2]N=[N+]=[N-], 257
C-N: [CH2]S(C)(=O)=O + [N]=[N+]=[N-], 304
C-H: [CH2]S(=O)(=O)CN=[N+]=[N-] + [H], 438
C-H: CS(=O)(=O)[CH]N=[N+]=[N-] + [H], 387

**CS(=O)CN=[N+]=[N-]**

C-S: [CH3] + [N-]=[N+]=NC[S]=O, 235
C-S: C[S]=O + [CH2]N=[N+]=[N-], 186
C-N: [CH2]S(C)=O + [N]=[N+]=[N-], 297
C-H: [CH2]S(=O)CN=[N+]=[N-] + [H], 427
C-H: CS(=O)[CH]N=[N+]=[N-] + [H], 385

**CSCN=[N+]=[N-]**

C-S: [CH3] + [N-]=[N+]=NC[S], 314
C-S: C[S] + [CH2]N=[N+]=[N-], 272
C-N: [CH2]SC + [N]=[N+]=[N-], 272
C-H: [CH2]SCN=[N+]=[N-] + [H], 398
C-H: CS[CH]N=[N+]=[N-] + [H], 374